## Isomers, calculated (isolated molecules, 298.15 K, machine-learned potential, ±0.009 eV)

### C5H12N3O2P

isomer	relative enthalpy (eV)
CP(C)[C@@H]1CNN[C@H]1[N+](=O)[O-]	0.000
CP(C)[C@@H]1CNN[C@@H]1[N+](=O)[O-]	0.041

### C8H11N

isomer	relative enthalpy (eV)
N#CC/C=C/C1CCC1	0.000
N#CC/C=C\C1CCC1	0.090